# Enthalpies of isomers of C4H10N2O (computed, isolated molecules, 298.15 K, from a machine-learned potential, ±0.007 eV)

isomer,ΔH relative to the lowest isomer listed (eV)
CN(/C=C\N)CO,0.000
CN(/C=C/N)CO,0.083